# Reaction enthalpies from bond strengths (computed, isolated molecules, 298.15 K, bond dissociation enthalpies in kJ/mol, from a machine-learned potential, ±2 kJ/mol)

COCC=CC(=O)OC + hydrogen ([H][H]) → methane (C) + COC(=O)C=CCO: ΔH -91.6 kJ/mol
  broken: C-O in COCC=CC(=O)OC 352.5, H-H in hydrogen ([H][H]) 435.4
  formed: C-H in methane (C) 438.0, O-H in COC(=O)C=CCO 441.5